Relaxed molecules, computed positions (Å). Atoms in no particular order

atom x y z
O1 2.658 1.039 1.498
H2 -1.623 -0.908 -2.310
H3 2.028 0.251 -0.311
H4 2.123 0.818 2.276
H5 -0.113 -2.988 -0.677
H6 -2.964 -0.644 -1.191
C7 0.161 -1.944 -0.520
H8 0.875 -1.914 0.305
C9 0.365 0.650 0.918
H10 -0.409 0.760 -1.062
C11 -0.720 0.382 -0.089
H12 -1.608 0.935 0.225
H13 -1.078 -1.542 1.919
H14 1.209 3.555 -1.781
B15 1.789 2.445 -0.308
C16 -1.085 -1.114 -0.215
C17 1.741 1.021 0.416
O18 1.071 2.668 -1.440
H19 -2.380 -2.281 -1.497
O20 2.576 3.405 0.226
H21 0.661 -1.589 -1.423
H22 -2.019 -2.675 0.940
H23 3.010 3.041 1.007
C24 -1.743 -1.627 1.062
O25 0.192 0.559 2.119
H26 -2.649 -1.061 1.284
C27 -2.071 -1.243 -1.374

SMILES: CC(C)(C)CC(=O)[C@H](O)B(O)O


atom x y z
N1 1.145 -3.093 -0.832
S2 -0.308 1.764 2.053
H3 1.221 -0.220 -2.118
H4 -2.739 0.868 -0.259
C5 1.153 0.293 -0.033
H6 2.746 -0.425 -1.261
C7 1.374 -1.972 -0.994
H8 -2.588 -0.537 0.789
H9 1.430 1.339 -0.166
C10 -2.421 0.538 0.729
C11 1.667 -0.551 -1.182
C12 -0.962 0.819 0.899
O13 -0.268 0.172 -0.044
H14 -2.994 1.049 1.493
H15 1.539 -0.045 0.928

SMILES: CC(=S)OCCC#N


atom x y z
C1 0.334 0.242 0.266
H2 -1.552 0.210 1.293
H3 -1.005 1.809 0.716
O4 1.193 0.844 -0.332
O5 0.508 -0.965 0.805
H6 1.789 -2.494 1.087
C7 -1.068 0.747 0.484
S8 -1.414 1.310 -2.272
H9 2.567 -0.885 1.062
C10 1.816 -1.523 0.607
H11 -0.206 1.691 -1.831
C12 -1.959 0.591 -0.745
H13 2.022 -1.621 -0.454
O14 -3.025 0.039 -0.687

SMILES: COC(=O)CC(=O)S


atom x y z
H1 -0.447 0.589 1.824
H2 -1.315 -1.280 -0.616
O3 0.681 -1.087 1.328
O4 -1.415 0.800 -0.499
S5 2.002 -0.418 0.811
O6 2.673 0.220 1.879
O7 1.460 0.749 -0.087
H8 -0.847 1.008 -2.476
H9 -0.915 -0.968 2.557
H10 -0.256 2.218 -1.321
H11 1.526 0.663 -2.136
H12 0.681 -0.690 -1.376
C13 -0.085 -0.323 2.290
C14 -0.454 1.157 -1.464
H15 0.533 -0.110 3.156
C16 -2.017 -0.454 -0.746
C17 0.838 0.385 -1.341
O18 2.617 -1.401 0.003
H19 -2.434 -0.493 -1.757
H20 -2.823 -0.563 -0.026

SMILES: COCCOS(=O)(=O)OC


atom x y z
H1 0.299 1.920 -2.605
F2 2.131 -0.616 1.141
F3 -1.507 1.029 -2.543
F4 0.632 0.311 2.390
O5 -0.741 -2.283 0.805
C6 0.933 -0.762 1.678
F7 1.021 -1.793 2.551
H8 -0.380 -2.725 1.580
H9 -1.287 -0.690 -1.027
O10 0.929 1.568 -0.067
C11 -0.509 -0.309 -0.383
C12 0.052 1.010 -0.694
C13 -0.139 -1.093 0.640
H14 -0.921 2.692 -1.569
C15 -0.513 1.739 -1.902

SMILES: O=C(/C=C(/O)C(F)(F)F)CF


atom x y z
O1 1.716 1.308 2.830
N2 1.746 0.727 1.812
C3 0.656 -0.789 0.407
H4 1.636 -0.600 -0.033
O5 0.609 -0.108 1.673
H6 0.517 1.461 -1.250
H7 -1.313 -2.203 -0.719
C8 -1.338 -1.154 -0.982
H9 -0.561 1.752 0.104
H10 -1.235 1.419 -1.496
C11 -0.434 1.164 -0.805
H12 0.551 -1.851 0.612
H13 -2.112 -0.827 -1.660
C14 -0.439 -0.300 -0.492

SMILES: C=C(C)CON=O